Isomers, calculated (isolated molecules, 298.15 K, ±1 kJ/mol)

C14H24N4O3:

| isomer | enthalpy above the lowest of these (kJ/mol) |
| --- | --- |
| CC(=O)N[C@H](c1nnc([C@@H](C)CO)cc1C(C)C)[C@H](N)O | 16 |
| CC(=O)N[C@H](c1nnc([C@@H](C)CO)cc1C(C)C)[C@@H](N)O | 3 |
| CC(=O)N[C@H](c1nnc([C@H](C)CO)cc1C(C)C)[C@H](N)O | 1 |
| CC(=O)N[C@H](c1nnc([C@H](C)CO)cc1C(C)C)[C@@H](N)O | 0 |

C9H12:

| isomer | enthalpy above the lowest of these (kJ/mol) |
| --- | --- |
| C#CC[C@H]1C[C@H]1C1CC1 | 4 |
| C#CC[C@H]1C[C@@H]1C1CC1 | 0 |

C11H11ClN2:

| isomer | enthalpy above the lowest of these (kJ/mol) |
| --- | --- |
| C/N=C(/CCl)Cc1ccc(C#N)cc1 | 0 |
| C/N=C(\CCl)Cc1ccc(C#N)cc1 | 2 |